# Computed enthalpies of isomers of C18H25NOS (isolated molecules, 298.15 K, from a machine-learned potential, ±1.3 kJ/mol)

| isomer | enthalpy above the lowest of these (kJ/mol) |
| --- | --- |
| CC(C)(C)c1ccc(C(=O)N[C@@H]2C[C@@H]3CCS[C@@H]3C2)cc1 | 0 |
| CC(C)(C)c1ccc(C(=O)N[C@@H]2C[C@H]3CCS[C@H]3C2)cc1 | 9 |
| CC(C)(C)c1ccc(C(=O)N[C@@H]2C[C@H]3CCS[C@@H]3C2)cc1 | 41 |
| CC(C)(C)c1ccc(C(=O)N[C@@H]2C[C@@H]3CCS[C@H]3C2)cc1 | 42 |